**Geometry, calculated (gas phase, Å, at the energy minimum)**

**Fc1ccc([C@@H]2O[C@H]2c2ccco2)cc1, C12H9FO2**

Rotational constants (GHz): 2.265, 0.235, 0.229

24
C12H9FO2
F -3.07 -3.48 -2.83
C -2.27 -2.54 -2.30
C -0.96 -2.87 -2.03
C -0.13 -1.89 -1.48
C -0.63 -0.62 -1.21
C 0.24 0.42 -0.60
O 1.65 0.21 -0.68
C 1.03 0.15 0.61
C 1.37 1.20 1.58
C 1.76 1.14 2.88
C 1.94 2.50 3.30
C 1.66 3.26 2.22
O 1.30 2.49 1.16
C -1.96 -0.32 -1.50
C -2.80 -1.29 -2.05
H -0.59 -3.86 -2.26
H 0.91 -2.11 -1.28
H -0.06 1.45 -0.76
H 0.97 -0.85 1.04
H 1.90 0.25 3.46
H 2.25 2.85 4.26
H 1.66 4.32 2.04
H -2.34 0.67 -1.30
H -3.83 -1.08 -2.28

**N#C[C@@H]1O[C@@H]1C(N)=O, C4H4N2O2**

Rotational constants (GHz): 3.167, 1.771, 1.483

12
C4H4N2O2
N 1.51 -1.48 1.78
C 1.40 -0.99 0.74
C 1.28 -0.37 -0.56
O 1.04 1.03 -0.57
C -0.00 0.18 -1.03
C -1.25 0.06 -0.18
N -1.23 0.77 0.96
O -2.16 -0.64 -0.57
H 1.99 -0.72 -1.30
H -0.19 0.19 -2.09
H -0.41 1.30 1.21
H -1.98 0.66 1.61

**N#C[C@@H]1O[C@H]1C(N)=O, C4H4N2O2**

Rotational constants (GHz): 5.469, 1.190, 1.054

12
C4H4N2O2
N 3.60 -0.30 0.61
C 2.50 -0.01 0.44
C 1.12 0.37 0.22
O 0.24 0.22 1.33
C 0.07 -0.66 0.21
C -1.15 -0.47 -0.64
N -1.88 0.63 -0.33
O -1.39 -1.24 -1.54
H 0.97 1.27 -0.37
H 0.36 -1.69 0.38
H -2.74 0.78 -0.83
H -1.71 1.11 0.53

**N#C[C@@H]1O[C@@H]1CO, C4H5NO2**

Rotational constants (GHz): 5.278, 1.787, 1.492

12
C4H5NO2
N 1.83 2.25 0.76
C 0.78 1.77 0.68
C -0.54 1.19 0.55
O -0.78 -0.01 1.27
C -0.75 -0.08 -0.16
C 0.39 -0.86 -0.74
O 0.16 -2.25 -0.61
H -1.35 1.91 0.59
H -1.72 -0.24 -0.61
H 0.47 -0.66 -1.81
H 1.33 -0.56 -0.26
H 0.18 -2.46 0.33

**N#C[C@@H]1O[C@@H]1N, C3H4N2O**

Rotational constants (GHz): 6.872, 3.099, 2.416

10
C3H4N2O
N -0.86 -2.43 0.81
C -0.77 -1.52 0.10
C -0.65 -0.35 -0.75
O 0.65 -0.11 -1.28
C 0.14 0.79 -0.27
N 0.68 0.80 1.02
H -1.48 -0.20 -1.43
H -0.11 1.77 -0.66
H 1.51 1.38 1.07
H 0.88 -0.12 1.37

**N#C[C@@H]1O[C@H]1N, C3H4N2O**

Rotational constants (GHz): 11.909, 2.161, 2.003

10
C3H4N2O
N -2.31 -0.69 2.07
C -1.66 -0.29 1.21
C -0.83 0.21 0.13
O -0.57 -0.70 -0.95
C 0.52 -0.32 -0.08
N 1.55 0.51 -0.56
H -1.04 1.23 -0.16
H 0.86 -1.12 0.55
H 2.27 -0.03 -1.01
H 1.21 1.21 -1.21